## Calculated bonds broken and formed (gas phase, 298.15 K, bond dissociation enthalpies in kJ/mol, ±1.9 kJ/mol)

COCC(C)OC + F → COC(C)F + COC: ΔH 14.9 kJ/mol
  broken: C-C in COCC(C)OC 342.3, F-H in F 570.3
  formed: C-F in COC(C)F 495.7, C-H in COC 402.0